Isomers (computed, gas phase, 298.15 K)

**C7H12F3N3O (±3 kJ/mol)**

| isomer | relative enthalpy (kJ/mol) |
| --- | --- |
| FC(F)(F)O[C@H]1NC[C@@H]2NCC[C@@H]2N1 | 0 |
| CC(=O)NN1CCN(C(F)(F)F)CC1 | 25 |
| N[C@]1(/C=N/O)CCCCN1C(F)(F)F | 115 |

**C5H11NO2 (±1.5 kJ/mol)**

| isomer | relative enthalpy (kJ/mol) |
| --- | --- |
| CN(C)CCC(=O)O | 0 |
| CCNCC(=O)OC | 26 |
| NCC(=O)CCCO | 41 |
| CCOC(=N)COC | 95 |

**C18H30O2S (±1.3 kJ/mol)**

| isomer | relative enthalpy (kJ/mol) |
| --- | --- |
| C1CC[C@H]2[C@H](C1)CC[C@@H]2OC[C@H]1OCS[C@@H]2CCCC[C@@H]12 | 0 |
| C1CC[C@H]2[C@@H](C1)CC[C@H]2OC[C@H]1OCS[C@H]2CCCC[C@H]12 | 5 |
| C1CC[C@H]2[C@@H](C1)CC[C@H]2OC[C@@H]1OCS[C@H]2CCCC[C@@H]12 | 12 |
| C1CC[C@H]2[C@H](C1)CC[C@@H]2OC[C@H]1OCS[C@@H]2CCCC[C@H]12 | 17 |

**C6H14N2O (±0.8 kJ/mol)**

| isomer | relative enthalpy (kJ/mol) |
| --- | --- |
| CN(C)[C@H]1CO[C@@H](N)C1 | 0 |
| CN(C)[C@H]1CO[C@H](N)C1 | 2 |

**C10H7NO2 (±2 kJ/mol)**

| isomer | relative enthalpy (kJ/mol) |
| --- | --- |
| O=C(O)c1cc2ccccc2cn1 | 0 |
| O=C(O)c1ccc2ncccc2c1 | 3 |
| N#CCC(=O)c1cccc(C=O)c1 | 138 |
| COc1cc2ccc(C#N)cc2o1 | 165 |
| O=c1ccoc(-c2ccncc2)c1 | 168 |
| O=[N+]([O-])c1ccc2ccccc2c1 | 306 |
| C#Cc1noc2c(CO)cccc12 | 388 |
| C#C/C=C/c1cccc([N+](=O)[O-])c1 | 543 |

**C6H13NOSi (±1.7 kJ/mol)**

| isomer | relative enthalpy (kJ/mol) |
| --- | --- |
| C=C(C)C[SiH2]NC(C)=O | 0 |
| C[Si](C)(C)[C@H]1CNC1=O | 10 |
| C[Si](C)(C)[C@H]1CC(=O)N1 | 27 |
| C=C(C)[SiH2]CNC(C)=O | 104 |
| NC(=O)[SiH2]CC1CCC1 | 132 |
| CC(C)[C@H]1C(=O)N[C@@H]1[SiH3] | 140 |

**C9H20NP (±0.9 kJ/mol)**

| isomer | relative enthalpy (kJ/mol) |
| --- | --- |
| C[C@H](CP(C)C)[C@H]1CCNC1 | 0 |
| C[C@H](CP(C)C)[C@@H]1CCNC1 | 3 |

**C7H12O4 (±2 kJ/mol)**

| isomer | relative enthalpy (kJ/mol) |
| --- | --- |
| CC(=O)O[C@H]1CCC[C@@H](O)O1 | 0 |
| O=C(O)[C@H]1CCC[C@@H](CO)O1 | 15 |
| CC(=O)CCOCCC(=O)O | 26 |
| CO[C@H]1CCC[C@H](C(=O)O)O1 | 30 |
| COC(=O)[C@H]1CCC[C@@H](O)O1 | 37 |
| CC(=O)CCOCOC(C)=O | 49 |
| COC(=O)[C@H]1CO[C@@H](CO)C1 | 66 |
| CO[C@H]1CO[C@@H](OC(C)=O)C1 | 82 |
| COC(=O)COCCC(C)=O | 83 |
| COC(=O)[C@H]1C[C@@H](OC)CO1 | 122 |
| C=CCOCOCOC(C)=O | 149 |
| CC(=O)CCOCOCC=O | 160 |